## Conformers (calculated, isolated molecules, atoms numbered as in the SMILES, hydrogens last, ±0.1 kcal/mol)

### O=C(O)c1cc(NC(=O)N(CO)c2nc(CCO)cs2)no1

| conformer | shape | energy above the lowest (kcal/mol) |
| --- | --- | --- |
| 1 | O1-C2-O3-H23 0°; O1-C2-C4-C5 0°; C5-C6-N7-C8 13°; C6-N7-C8-O9 -12°; N7-C8-N10-C11 179°; hydrogen bond N7-H···N14 1.78 Å; hydrogen bond O18-H···N21 2.20 Å | 0.00 |
| 2 | O1-C2-O3-H23 0°; O1-C2-C4-C5 -179°; C5-C6-N7-C8 16°; C6-N7-C8-O9 -12°; N7-C8-N10-C11 178°; hydrogen bond N7-H···N14 1.77 Å; hydrogen bond O18-H···N21 2.18 Å | 0.47 |
| 3 | O1-C2-O3-H23 0°; O1-C2-C4-C5 180°; C5-C6-N7-C8 14°; C6-N7-C8-O9 3°; N7-C8-N10-C11 14°; hydrogen bond N7-H···O12 2.16 Å; hydrogen bond O18-H···N14 2.00 Å | 2.63 |
| 4 | O1-C2-O3-H23 180°; O1-C2-C4-C5 0°; C5-C6-N7-C8 5°; C6-N7-C8-O9 -2°; N7-C8-N10-C11 177°; hydrogen bond N7-H···N14 1.83 Å | 3.75 |
| 5 | O1-C2-O3-H23 0°; O1-C2-C4-C5 -180°; C5-C6-N7-C8 -11°; C6-N7-C8-O9 -4°; N7-C8-N10-C11 -12° | 4.84 |

### CC[P@@](CCl)[C@@]12CNCO[C@@H]1NC[C@@H]([Si](C)(C)C)[C@H](SC)O2

| conformer | shape | energy above the lowest (kcal/mol) |
| --- | --- | --- |
| 1 | C1-C2-P3-C4 69°; C2-P3-C4-Cl5 35°; C2-P3-C6-C7 -73°; C13-C14-Si15-C16 85°; C14-C19-S20-C21 173°; P3 on C6 axial; O22 on C6 equatorial; N12 on C11 axial | 0.00 |
| 2 | C1-C2-P3-C4 164°; C2-P3-C4-Cl5 36°; C2-P3-C6-C7 -73°; C13-C14-Si15-C16 84°; C14-C19-S20-C21 173°; P3 on C6 axial; O22 on C6 equatorial; N12 on C11 axial | 1.25 |
| 3 | C1-C2-P3-C4 73°; C2-P3-C4-Cl5 -92°; C2-P3-C6-C7 78°; C13-C14-Si15-C16 -37°; C14-C19-S20-C21 -69°; P3 on C6 axial; O22 on C6 equatorial; N12 on C11 axial | 2.13 |
| 4 | C1-C2-P3-C4 90°; C2-P3-C4-Cl5 -86°; C2-P3-C6-C7 -62°; C13-C14-Si15-C16 -148°; C14-C19-S20-C21 164°; P3 on C6 axial; O22 on C6 equatorial; N12 on C11 axial | 2.27 |
| 5 | C1-C2-P3-C4 151°; C2-P3-C4-Cl5 -80°; C2-P3-C6-C7 75°; C13-C14-Si15-C16 -154°; C14-C19-S20-C21 -68°; P3 on C6 axial; O22 on C6 equatorial; N12 on C11 axial | 2.33 |

### CC[P@@](CCl)[C@@]12CNCO[C@H]1NC[C@@H]([Si](C)(C)C)[C@H](SC)O2

| conformer | shape | energy above the lowest (kcal/mol) |
| --- | --- | --- |
| 1 | C1-C2-P3-C4 67°; C2-P3-C4-Cl5 37°; C2-P3-C6-C7 -76°; C13-C14-Si15-C16 74°; C14-C19-S20-C21 174°; P3 on C6 axial; O22 on C6 equatorial; N12 on C11 equatorial | 0.00 |
| 2 | C1-C2-P3-C4 147°; C2-P3-C4-Cl5 39°; C2-P3-C6-C7 65°; C13-C14-Si15-C16 170°; C14-C19-S20-C21 168°; P3 on C6 axial; O22 on C6 equatorial; N12 on C11 equatorial | 2.63 |
| 3 | C1-C2-P3-C4 -48°; C2-P3-C4-Cl5 -61°; C2-P3-C6-C7 56°; C13-C14-Si15-C16 51°; C14-C19-S20-C21 168°; P3 on C6 axial; O22 on C6 equatorial; N12 on C11 equatorial | 2.69 |
| 4 | C1-C2-P3-C4 100°; C2-P3-C4-Cl5 -70°; C2-P3-C6-C7 96°; C13-C14-Si15-C16 -157°; C14-C19-S20-C21 -69°; P3 on C6 axial; O22 on C6 equatorial; N12 on C11 equatorial | 3.10 |
| 5 | C1-C2-P3-C4 65°; C2-P3-C4-Cl5 36°; C2-P3-C6-C7 93°; C13-C14-Si15-C16 -39°; C14-C19-S20-C21 128°; P3 on C6 axial; O22 on C6 equatorial; N12 on C11 equatorial | 4.38 |

### CC[P@@](CCl)[C@@]12CNCO[C@H]1NC[C@H]([Si](C)(C)C)[C@@H](SC)O2

| conformer | shape | energy above the lowest (kcal/mol) |
| --- | --- | --- |
| 1 | C1-C2-P3-C4 -46°; C2-P3-C4-Cl5 -65°; C2-P3-C6-C7 51°; C13-C14-Si15-C16 154°; C14-C19-S20-C21 -174°; P3 on C6 axial; O22 on C6 equatorial; N12 on C11 equatorial | 0.00 |
| 2 | C1-C2-P3-C4 106°; C2-P3-C4-Cl5 -63°; C2-P3-C6-C7 78°; C13-C14-Si15-C16 37°; C14-C19-S20-C21 -177°; P3 on C6 axial; O22 on C6 equatorial; N12 on C11 equatorial | 0.40 |
| 3 | C1-C2-P3-C4 80°; C2-P3-C4-Cl5 -164°; C2-P3-C6-C7 159°; C13-C14-Si15-C16 -79°; C14-C19-S20-C21 -176°; P3 on C6 axial; O22 on C6 equatorial; N12 on C11 equatorial | 1.47 |
| 4 | C1-C2-P3-C4 68°; C2-P3-C4-Cl5 -97°; C2-P3-C6-C7 66°; C13-C14-Si15-C16 -82°; C14-C19-S20-C21 -177° | 6.17 |
| 5 | C1-C2-P3-C4 -169°; C2-P3-C4-Cl5 -67°; C2-P3-C6-C7 89°; C13-C14-Si15-C16 152°; C14-C19-S20-C21 68° | 6.27 |

### CCC/C=C/C[N+](=O)[O-]

| conformer | shape | energy above the lowest (kcal/mol) |
| --- | --- | --- |
| 1 | C1-C2-C3-C4 -64°; C2-C3-C4-C5 119°; C4-C5-C6-N7 114°; C5-C6-N7-O8 74° | 0.00 |
| 2 | C1-C2-C3-C4 178°; C2-C3-C4-C5 118°; C4-C5-C6-N7 116°; C5-C6-N7-O8 67° | 0.01 |
| 3 | C1-C2-C3-C4 -176°; C2-C3-C4-C5 -118°; C4-C5-C6-N7 116°; C5-C6-N7-O8 -110° | 0.08 |
| 4 | C1-C2-C3-C4 67°; C2-C3-C4-C5 -118°; C4-C5-C6-N7 116°; C5-C6-N7-O8 69° | 0.19 |
| 5 | C1-C2-C3-C4 179°; C2-C3-C4-C5 0°; C4-C5-C6-N7 115°; C5-C6-N7-O8 68° | 0.22 |

### C=C(C)/C(CO)=N/O

| conformer | shape | energy above the lowest (kcal/mol) |
| --- | --- | --- |
| 1 | C1-C2-C4-C5 7°; C2-C4-C5-O6 -114°; C4-C5-O6-H16 -62°; C4-N7-O8-H17 179°; hydrogen bond O6-H···O8 2.12 Å | 0.00 |
| 2 | C1-C2-C4-C5 136°; C2-C4-C5-O6 115°; C4-C5-O6-H16 61°; C4-N7-O8-H17 179°; hydrogen bond O6-H···O8 2.12 Å | 2.67 |
| 3 | C1-C2-C4-C5 135°; C2-C4-C5-O6 -36°; C4-C5-O6-H16 -64°; C4-N7-O8-H17 -180° | 3.89 |
| 4 | C1-C2-C4-C5 -7°; C2-C4-C5-O6 129°; C4-C5-O6-H16 -61°; C4-N7-O8-H17 22°; hydrogen bond O8-H···O6 1.85 Å | 4.73 |
| 5 | C1-C2-C4-C5 127°; C2-C4-C5-O6 -17°; C4-C5-O6-H16 -173°; C4-N7-O8-H17 -180° | 4.95 |